# Computed bond lengths and angles (gas phase, atoms numbered as in the SMILES, hydrogens last)

## Cc1ccc([C@H](C#N)CS(C)(=O)=O)cc1

{"bond": "C1-C2", "length_angstrom": 1.502}
{"bond": "C2:C3", "length_angstrom": 1.393}
{"bond": "C3:C4", "length_angstrom": 1.391}
{"bond": "C4:C5", "length_angstrom": 1.390}
{"bond": "C5-C6", "length_angstrom": 1.514}
{"bond": "C6-C7", "length_angstrom": 1.468}
{"bond": "C7#N8", "length_angstrom": 1.156}
{"bond": "C6-C9", "length_angstrom": 1.537}
{"bond": "C9-S10", "length_angstrom": 1.788}
{"bond": "S10-C11", "length_angstrom": 1.765}
{"bond": "S10=O12", "length_angstrom": 1.432}
{"bond": "S10=O13", "length_angstrom": 1.435}
{"bond": "C5:C14", "length_angstrom": 1.394}
{"bond": "C14:C15", "length_angstrom": 1.388}
{"bond": "C15:C2", "length_angstrom": 1.396}

{"angle": "C1-C2-C3", "value_degrees": 121.1}
{"angle": "C1-C2-C15", "value_degrees": 120.7}
{"angle": "C3-C2-C15", "value_degrees": 118.2}
{"angle": "C2-C3-C4", "value_degrees": 121.1}
{"angle": "C3-C4-C5", "value_degrees": 120.2}
{"angle": "C4-C5-C6", "value_degrees": 120.0}
{"angle": "C4-C5-C14", "value_degrees": 119.2}
{"angle": "C6-C5-C14", "value_degrees": 120.7}
{"angle": "C5-C6-C7", "value_degrees": 110.9}
{"angle": "C5-C6-C9", "value_degrees": 113.2}
{"angle": "C7-C6-C9", "value_degrees": 107.8}
{"angle": "C6-C7-N8", "value_degrees": 178.0}
{"angle": "C6-C9-S10", "value_degrees": 113.8}
{"angle": "C9-S10-C11", "value_degrees": 105.7}

## Cc1ccc([C@H](C#N)C[S@@](C)=O)cc1

{"bond": "C1-C2", "length_angstrom": 1.502}
{"bond": "C2:C3", "length_angstrom": 1.393}
{"bond": "C3:C4", "length_angstrom": 1.391}
{"bond": "C4:C5", "length_angstrom": 1.391}
{"bond": "C5-C6", "length_angstrom": 1.515}
{"bond": "C6-C7", "length_angstrom": 1.467}
{"bond": "C7#N8", "length_angstrom": 1.156}
{"bond": "C6-C9", "length_angstrom": 1.537}
{"bond": "C9-S10", "length_angstrom": 1.813}
{"bond": "S10-C11", "length_angstrom": 1.795}
{"bond": "S10=O12", "length_angstrom": 1.485}
{"bond": "C5:C13", "length_angstrom": 1.394}
{"bond": "C13:C14", "length_angstrom": 1.388}
{"bond": "C14:C2", "length_angstrom": 1.396}

{"angle": "C1-C2-C3", "value_degrees": 121.1}
{"angle": "C1-C2-C14", "value_degrees": 120.7}
{"angle": "C3-C2-C14", "value_degrees": 118.2}
{"angle": "C2-C3-C4", "value_degrees": 121.1}
{"angle": "C3-C4-C5", "value_degrees": 120.2}
{"angle": "C4-C5-C6", "value_degrees": 119.5}
{"angle": "C4-C5-C13", "value_degrees": 119.2}
{"angle": "C6-C5-C13", "value_degrees": 121.2}
{"angle": "C5-C6-C7", "value_degrees": 111.7}
{"angle": "C5-C6-C9", "value_degrees": 112.5}
{"angle": "C7-C6-C9", "value_degrees": 108.2}
{"angle": "C6-C7-N8", "value_degrees": 177.9}
{"angle": "C6-C9-S10", "value_degrees": 108.8}
{"angle": "C9-S10-C11", "value_degrees": 95.4}

## Cc1ccc([C@H](C#N)C[SiH3])cc1

{"bond": "C1-C2", "length_angstrom": 1.502}
{"bond": "C2:C3", "length_angstrom": 1.393}
{"bond": "C3:C4", "length_angstrom": 1.390}
{"bond": "C4:C5", "length_angstrom": 1.391}
{"bond": "C5-C6", "length_angstrom": 1.514}
{"bond": "C6-C7", "length_angstrom": 1.469}
{"bond": "C7#N8", "length_angstrom": 1.157}
{"bond": "C6-C9", "length_angstrom": 1.543}
{"bond": "C9-Si10", "length_angstrom": 1.881}
{"bond": "C5:C11", "length_angstrom": 1.393}
{"bond": "C11:C12", "length_angstrom": 1.388}
{"bond": "C12:C2", "length_angstrom": 1.395}

{"angle": "C1-C2-C3", "value_degrees": 120.8}
{"angle": "C1-C2-C12", "value_degrees": 121.0}
{"angle": "C3-C2-C12", "value_degrees": 118.2}
{"angle": "C2-C3-C4", "value_degrees": 121.0}
{"angle": "C3-C4-C5", "value_degrees": 120.5}
{"angle": "C4-C5-C6", "value_degrees": 120.0}
{"angle": "C4-C5-C11", "value_degrees": 118.9}
{"angle": "C6-C5-C11", "value_degrees": 120.9}
{"angle": "C5-C6-C7", "value_degrees": 111.2}
{"angle": "C5-C6-C9", "value_degrees": 111.8}
{"angle": "C7-C6-C9", "value_degrees": 109.7}
{"angle": "C6-C7-N8", "value_degrees": 178.2}
{"angle": "C6-C9-Si10", "value_degrees": 114.0}
{"angle": "C5-C11-C12", "value_degrees": 120.4}

## Cc1ccc([C@H](C#N)Cc2ccc(N)cc2)cc1

{"bond": "C1-C2", "length_angstrom": 1.502}
{"bond": "C2:C3", "length_angstrom": 1.396}
{"bond": "C3:C4", "length_angstrom": 1.388}
{"bond": "C4:C5", "length_angstrom": 1.394}
{"bond": "C5-C6", "length_angstrom": 1.512}
{"bond": "C6-C7", "length_angstrom": 1.466}
{"bond": "C7#N8", "length_angstrom": 1.157}
{"bond": "C6-C9", "length_angstrom": 1.553}
{"bond": "C9-C10", "length_angstrom": 1.501}
{"bond": "C10:C11", "length_angstrom": 1.394}
{"bond": "C11:C12", "length_angstrom": 1.388}
{"bond": "C12:C13", "length_angstrom": 1.396}
{"bond": "C13-N14", "length_angstrom": 1.397}
{"bond": "C13:C15", "length_angstrom": 1.396}
{"bond": "C15:C16", "length_angstrom": 1.387}
{"bond": "C5:C17", "length_angstrom": 1.391}
{"bond": "C17:C18", "length_angstrom": 1.391}
{"bond": "C18:C2", "length_angstrom": 1.393}
{"bond": "C16:C10", "length_angstrom": 1.395}

{"angle": "C1-C2-C3", "value_degrees": 120.7}
{"angle": "C1-C2-C18", "value_degrees": 121.1}
{"angle": "C3-C2-C18", "value_degrees": 118.1}
{"angle": "C2-C3-C4", "value_degrees": 120.9}
{"angle": "C3-C4-C5", "value_degrees": 120.6}
{"angle": "C4-C5-C6", "value_degrees": 118.9}
{"angle": "C4-C5-C17", "value_degrees": 118.8}
{"angle": "C6-C5-C17", "value_degrees": 122.1}
{"angle": "C5-C6-C7", "value_degrees": 111.9}
{"angle": "C5-C6-C9", "value_degrees": 111.8}
{"angle": "C7-C6-C9", "value_degrees": 110.0}
{"angle": "C6-C7-N8", "value_degrees": 178.5}
{"angle": "C6-C9-C10", "value_degrees": 113.5}
{"angle": "C9-C10-C11", "value_degrees": 121.1}